Geometry, calculated (gas phase, Å, at the energy minimum):

NC[C@H]1N[C@H]1c1ccc([N+](=O)[O-])cc1, C9H11N3O2

Rotational constants (GHz): 1.566, 0.348, 0.336

25
NC[C@H]1N[C@H]1c1ccc([N+](=O)[O-])cc1
H 0.9281 -1.6706 -1.9920
H -2.1853 2.3651 -0.0162
H 2.2038 0.2852 -0.9442
O 0.9025 4.6484 0.4105
N -1.0317 -2.2681 -1.2217
H 0.6136 -3.4430 -0.3755
H -1.0072 -2.9424 -1.9757
C 0.0811 -0.0346 -0.8445
H 1.2981 -1.1290 1.6524
H -2.0480 -0.0468 -0.6856
H 0.7304 -1.9568 2.9290
H 2.0633 2.6791 -0.2730
C 0.1977 -1.4678 -1.2180
C 1.2422 0.7353 -0.7352
C -0.0008 -2.5635 -0.2252
H -0.8211 -3.1398 1.6444
C -0.3338 -2.2677 1.2075
H -1.0515 -1.4430 1.2423
C 1.1784 2.0697 -0.3639
O -1.2581 4.5083 0.4739
N 0.9072 -2.0189 1.9360
C -0.0675 2.6232 -0.1086
N -0.1472 4.0333 0.2885
C -1.2382 1.8903 -0.2177
C -1.1561 0.5543 -0.5873

NC[C@H]1N[C@@H]1c1ccc([N+](=O)[O-])cc1, C9H11N3O2

Rotational constants (GHz): 2.495, 0.275, 0.257

25
NC[C@H]1N[C@@H]1c1ccc([N+](=O)[O-])cc1
N -2.9839 -0.1081 -2.5933
H -2.9819 -2.1117 -2.0496
H 1.5081 -1.5193 -0.3645
C 1.2997 1.6332 1.8732
H -1.0204 0.9849 -1.4083
H -3.4663 -1.0578 -0.7311
O 3.1212 1.8700 3.8615
N 3.2350 0.8642 3.1753
C 0.3929 1.4378 0.8412
C -0.5491 0.0866 -1.0286
O 4.0956 0.0102 3.3323
C 2.2708 0.6679 2.0883
H 1.2684 2.5089 2.5016
H -3.7219 -0.3662 -3.2306
C 2.3655 -0.4728 1.3051
H -0.6765 -0.6665 -2.8971
H -3.2575 0.7659 -2.1675
H 3.1451 -1.1913 1.5024
H -1.1621 -1.8936 -0.3088
H -0.3700 2.1819 0.6545
C -2.7868 -1.1448 -1.5837
C 1.4508 -0.6526 0.2784
C 0.4547 0.2961 0.0412
C -1.3646 -1.1540 -1.0755
N -0.2668 -0.9689 -2.0164